# Computed enthalpies of homolysis (gas phase, 298.15 K, some bonds left out, ±0.02 eV)

## COc1conn1

bond	radicals formed	enthalpy of homolysis (eV)
C-O	C[O] (methoxy radical) + [c]1conn1	4.682
C-H	[CH2]Oc1conn1 + [H] (hydrogen atom)	4.297

## COc1n[nH]cc1O

bond	radicals formed	enthalpy of homolysis (eV)
C-O	[CH3] (methyl radical) + [O]c1n[nH]cc1O	2.566
C-O	C[O] (methoxy radical) + Oc1[c]n[nH]c1	4.694
C-O	COc1[c]c[nH]n1 + [OH] (hydroxyl radical)	4.951
C-H	[CH2]Oc1n[nH]cc1O + [H] (hydrogen atom)	4.276
N-H	COC1=N[N]C=C1O + [H] (hydrogen atom)	4.004
C-H	COc1n[nH][c]c1O + [H] (hydrogen atom)	5.228
O-H	COc1n[nH]cc1[O] + [H] (hydrogen atom)	3.491

## COc1nc(N)ns1

bond	radicals formed	enthalpy of homolysis (eV)
C-O	[CH3] (methyl radical) + Nc1nsc([O])n1	2.501
C-O	C[O] (methoxy radical) + Nc1n[c]sn1	4.614
C-N	COc1n[c]ns1 + [NH2] (amino radical)	4.792
C-H	[CH2]Oc1nc(N)ns1 + [H] (hydrogen atom)	4.328
N-H	COc1nc([NH])ns1 + [H] (hydrogen atom)	4.152